Bond strengths (computed, gas phase, 298.15 K, from a machine-learned potential, ±0.02 eV)

CC(C)(C)CC(C=O)CCO

bond: radicals formed | bond dissociation enthalpy (eV)
C-C: [CH2]C(C)(C)C + O=C[CH]CCO | 3.368
C-C: CC(C)(C)C[CH]C=O + [CH2]CO | 3.383
C-C: CC(C)(C)C[CH]CCO + [CH]=O (formyl radical) | 3.511
C-C: C[C](C)C (tert-butyl radical) + [CH2]C(C=O)CCO | 3.686
C-H: CC(C)(C)C[C](C=O)CCO + [H] (hydrogen atom) | 3.702
C-C: [CH3] (methyl radical) + C[C](C)CC(C=O)CCO | 3.730
C-C: [CH2]C(C=O)CC(C)(C)C + [CH2]O | 3.760
C-H: CC(C)(C)CC([C]=O)CCO + [H] (hydrogen atom) | 3.883
C-H: CC(C)(C)CC(C=O)C[CH]O + [H] (hydrogen atom) | 4.027
C-O: [CH2]CC(C=O)CC(C)(C)C + [OH] (hydroxyl radical) | 4.105
C-H: CC(C)(C)CC([CH]CO)C=O + [H] (hydrogen atom) | 4.223
C-H: CC(C)(C)[CH]C(C=O)CCO + [H] (hydrogen atom) | 4.232
C-H: [CH2]C(C)(C)CC(C=O)CCO + [H] (hydrogen atom) | 4.417
O-H: CC(C)(C)CC(C=O)CC[O] + [H] (hydrogen atom) | 4.542

CC(C)(C)CC(Cl)C=O

C-Cl: CC(C)(C)C[CH]C=O + [Cl] (chlorine atom) | 3.103
C-C: CC(C)(C)C[CH]Cl + [CH]=O (formyl radical) | 3.369
C-C: [CH2]C(C)(C)C + O=C[CH]Cl | 3.404
C-H: CC(C)(C)C[C](Cl)C=O + [H] (hydrogen atom) | 3.624
C-C: C[C](C)C (tert-butyl radical) + [CH2]C(Cl)C=O | 3.702
C-C: [CH3] (methyl radical) + C[C](C)CC(Cl)C=O | 3.728
C-H: CC(C)(C)CC(Cl)[C]=O + [H] (hydrogen atom) | 3.926
C-H: CC(C)(C)[CH]C(Cl)C=O + [H] (hydrogen atom) | 4.214
C-H: [CH2]C(C)(C)CC(Cl)C=O + [H] (hydrogen atom) | 4.420